## Enthalpies of isomers of C5H9ClO2S (computed, gas phase, 298.15 K, ±0.4 kcal/mol)

| isomer | enthalpy above the lowest of these (kcal/mol) |
| --- | --- |
| C=CS(=O)(=O)CCCCl | 18.3 |
| C/C(=C\CCl)S(C)(=O)=O | 14.8 |
| CSCC(=O)[C@H](O)CCl | 0.0 |